# Calculated reaction thermochemistry (gas phase, 298.15 K, ±0.9 kcal/mol)

reaction,ΔH (kcal/mol),Gibbs energy of reaction (kcal/mol),log10 K
CC(=O)OCC(=O)Nc1cccc(O)c1 + chlorine (ClCl) → O=C(COC(=O)CCl)Nc1cccc(O)c1 + hydrogen chloride (Cl),-23.2,-22.5,16.5
CC(=O)OCC(=O)Nc1cccc(O)c1 + water (O) → acetic acid (CC(=O)O) + O=C(CO)Nc1cccc(O)c1,2.0,-0.7,0.5
CC(=O)OCC(=O)Nc1cccc(O)c1 + chlorine (ClCl) → CC(=O)OCC(=O)Nc1cccc(O)c1Cl + hydrogen chloride (Cl),-29.5,-29.0,21.3
CC(=O)OCC(=O)Nc1cccc(O)c1 + nitric acid (O[N+](=O)[O-]) → CC(=O)OCC(=O)Nc1cc(O)ccc1[N+](=O)[O-] + water (O),-32.5,-30.3,22.2